**Deprotonation enthalpies, calculated (gas phase, 298.15 K, ±2 kJ/mol)**

CC(N)(O)[SiH3]

ion formed,atom,deprotonation enthalpy (kJ/mol)
CC(N)([O-])[SiH3],O,1516
CC([NH-])(O)[SiH3],N,1566

CC(C)CC(O)CC(N)=O

ion formed,atom,deprotonation enthalpy (kJ/mol)
CC(C)CC(O)CC([NH-])=O,N,1463
CC(C)CC([O-])CC(N)=O,O,1478
CC(C)CC(O)[CH-]C(N)=O,C,1532

C=CC(OC#N)C(C)=O

ion formed,atom,deprotonation enthalpy (kJ/mol)
C=C[C-](OC#N)C(C)=O,C,1409
C=CC(OC#N)C([CH2-])=O,C,1461